Enthalpies of homolysis, calculated (isolated molecules, 298.15 K, machine-learned potential, ±0.5 kcal/mol)

**O=C(O)CC(=O)NCF**

bond,radicals formed,enthalpy of homolysis (kcal/mol)
O-H,[O]C(=O)CC(=O)NCF + [H],112.0
C-O,O=[C]CC(=O)NCF + [OH],110.6
N-H,O=C(O)CC(=O)[N]CF + [H],110.6
C-F,[CH2]NC(=O)CC(=O)O + [F],109.7
C-N,[NH]C(=O)CC(=O)O + [CH2]F,103.1
C-N,O=[C]CC(=O)O + [NH]CF,98.7
C-H,O=C(O)CC(=O)N[CH]F + [H],98.7
C-H,O=C(O)[CH]C(=O)NCF + [H],93.0
C-C,O=[C]O + [CH2]C(=O)NCF,89.1
C-C,[CH2]C(=O)O + O=[C]NCF,84.6

**CC(=O)CCC(O)[Si](C)(C)C**

bond,radicals formed,enthalpy of homolysis (kcal/mol)
C-H,[CH2][Si](C)(C)C(O)CCC(C)=O + [H],100.9
C-H,[CH2]C(=O)CCC(O)[Si](C)(C)C + [H],95.9
C-H,CC(=O)C[CH]C(O)[Si](C)(C)C + [H],95.4
O-H,CC(=O)CCC([O])[Si](C)(C)C + [H],94.4
C-Si,CC(=O)CCC(O)[Si](C)C + [CH3],92.4
C-H,CC(=O)[CH]CC(O)[Si](C)(C)C + [H],90.8
C-O,CC(=O)CC[CH][Si](C)(C)C + [OH],89.0
C-H,CC(=O)CC[C](O)[Si](C)(C)C + [H],86.1
C-C,[CH3] + C[Si](C)(C)C(O)CC[C]=O,85.7
C-C,C[C]=O + [CH2]CC(O)[Si](C)(C)C,84.5
C-C,[CH2]C(C)=O + [CH2]C(O)[Si](C)(C)C,82.5
C-C,[CH2]CC(C)=O + C[Si](C)(C)[CH]O,81.9
C-Si,CC(=O)CC[CH]O + C[Si](C)C,79.5

**O=NC([SiH3])Cc1ccco1**

bond,radicals formed,enthalpy of homolysis (kcal/mol)
C-H,O=NC([SiH3])Cc1[c]cco1 + [H],120.1
C-H,O=NC([SiH3])Cc1c[c]co1 + [H],120.0
C-H,O=NC([SiH3])Cc1cc[c]o1 + [H],120.0
C-C,[CH2]C([SiH3])N=O + [c]1ccco1,109.5
Si-H,O=NC([SiH2])Cc1ccco1 + [H],92.5
C-H,O=NC([SiH3])[CH]c1ccco1 + [H],83.0
C-H,O=N[C]([SiH3])Cc1ccco1 + [H],68.0
C-Si,O=N[CH]Cc1ccco1 + [SiH3],55.4
C-C,O=N[CH][SiH3] + [CH2]c1ccco1,43.2
C-N,[N]=O + [SiH3][CH]Cc1ccco1,37.8

**NCNC(=O)OCS**

bond,radicals formed,enthalpy of homolysis (kcal/mol)
N-H,NC[N]C(=O)OCS + [H],109.3
C-N,[NH]CN + O=[C]OCS,103.4
N-H,[NH]CNC(=O)OCS + [H],102.3
C-O,NCN[C]=O + [O]CS,99.3
C-H,NCNC(=O)O[CH]S + [H],97.2
C-N,[CH2]N + [NH]C(=O)OCS,93.7
C-H,N[CH]NC(=O)OCS + [H],92.7
S-H,NCNC(=O)OC[S] + [H],87.9
C-O,NCNC([O])=O + [CH2]S,84.0
C-N,[NH2] + [CH2]NC(=O)OCS,83.6
C-S,[CH2]OC(=O)NCN + [SH],74.7

**CCOc1nc2ccc(CO)cc2o1**

bond,radicals formed,enthalpy of homolysis (kcal/mol)
C-H,CCOc1nc2ccc(CO)[c]c2o1 + [H],115.7
C-O,CC[O] + OCc1ccc2n[c]oc2c1,114.8
C-H,CCOc1nc2[c]cc(CO)cc2o1 + [H],114.7
C-H,CCOc1nc2c[c]c(CO)cc2o1 + [H],113.2
O-H,CCOc1nc2ccc(C[O])cc2o1 + [H],105.0
C-H,[CH2]COc1nc2ccc(CO)cc2o1 + [H],103.1
C-C,CCOc1nc2cc[c]cc2o1 + [CH2]O,99.7
C-H,C[CH]Oc1nc2ccc(CO)cc2o1 + [H],98.6
C-C,[CH3] + [CH2]Oc1nc2ccc(CO)cc2o1,91.7
C-H,CCOc1nc2ccc([CH]O)cc2o1 + [H],83.7
C-O,[CH2]c1ccc2nc(OCC)oc2c1 + [OH],81.0
C-O,[CH2]C + [O]c1nc2ccc(CO)cc2o1,60.1

**C=C(C)C=CC#N**

bond,radicals formed,enthalpy of homolysis (kcal/mol)
C-C,[CH]=CC(=C)C + [C]#N,133.2
C-C,C=[C]C + [CH]=CC#N,117.2
C-H,[CH]=C(C)C=CC#N + [H],113.0
C-H,C=C(C)C=[C]C#N + [H],106.9
C-H,C=C(C)[C]=CC#N + [H],105.9
C-H,[CH2]C(=C)C=CC#N + [H],91.3
C-C,C=[C]C=CC#N + [CH3],90.1

**C=CC(OC=Cc1ccc(OC)cc1)C1CO1**

bond,radicals formed,enthalpy of homolysis (kcal/mol)
C-C,[CH]=COC(C=C)C1CO1 + COc1cc[c]cc1,118.7
C-H,C=CC(OC=Cc1c[c]c(OC)cc1)C1CO1 + [H],113.2
C-H,C=CC(OC=Cc1[c]cc(OC)cc1)C1CO1 + [H],112.9
C-H,[CH]=CC(OC=Cc1ccc(OC)cc1)C1CO1 + [H],112.7
C-H,C=[C]C(OC=Cc1ccc(OC)cc1)C1CO1 + [H],111.0
C-H,C=CC(O[C]=Cc1ccc(OC)cc1)C1CO1 + [H],108.7
C-H,C=CC(OC=[C]c1ccc(OC)cc1)C1CO1 + [H],105.3
C-H,C=CC(OC=Cc1ccc(OC)cc1)C1[CH]O1 + [H],105.2
C-H,C=CC(OC=Cc1ccc(OC)cc1)[C]1CO1 + [H],103.8
C-O,C=CC(OC=Cc1cc[c]cc1)C1CO1 + C[O],102.6
C-O,C=CC([O])C1CO1 + [CH]=Cc1ccc(OC)cc1,101.0
C-H,[CH2]Oc1ccc(C=COC(C=C)C2CO2)cc1 + [H],98.3
C-C,[CH]=C + COc1ccc(C=CO[CH]C2CO2)cc1,97.2
C-H,C=C[C](OC=Cc1ccc(OC)cc1)C1CO1 + [H],82.1
C-C,C=C[CH]OC=Cc1ccc(OC)cc1 + [CH]1CO1,79.2
C-O,C=CC(OC=Cc1ccc([O])cc1)C1CO1 + [CH3],60.1
C-O,C=C[CH]C1CO1 + COc1ccc(C=C[O])cc1,39.6

**C1CCc2[nH]nnc2C1**

bond,radicals formed,enthalpy of homolysis (kcal/mol)
N-H,C1CCC2=C(C1)[N]N=N2 + [H],101.5
C-H,[CH]1CCc2nn[nH]c2C1 + [H],99.4
C-H,[CH]1CCc2[nH]nnc2C1 + [H],99.2
C-H,[CH]1CCCc2[nH]nnc21 + [H],90.3
C-H,[CH]1CCCc2nn[nH]c21 + [H],87.5